# Conformers, calculated (gas phase, atoms numbered as in the SMILES, hydrogens last, ±0.4 kJ/mol)

## C=CN1CCN(CO)CC1

conformer: shape | relative energy (kJ/mol)
- 1: C1-C2-N3-C4 -11°; C5-N6-C7-O8 69°; N6-C7-O8-H20 50° | 0.0
- 2: C1-C2-N3-C4 -11°; C5-N6-C7-O8 -60°; N6-C7-O8-H20 -75° | 0.3
- 3: C1-C2-N3-C4 154°; C5-N6-C7-O8 -68°; N6-C7-O8-H20 -51° | 0.4
- 4: C1-C2-N3-C4 -156°; C5-N6-C7-O8 -66°; N6-C7-O8-H20 81° | 1.3
- 5: C1-C2-N3-C4 -156°; C5-N6-C7-O8 64°; N6-C7-O8-H20 77° | 1.6

## N[C@@H]1CC[C@@]2(C(F)(F)NO)CCCN[C@@H]2C1

- 1: H17-N1-C2-C3 59°; C4-C5-C6-F7 -55°; C5-C6-N9-O10 171°; C6-N9-O10-H25 -51°; N1 on C2 equatorial; C6 on C5 axial; C11 on C5 equatorial; N14 on C15 equatorial; C4 on C5 equatorial; C6 on C5 axial; C16 on C15 equatorial; hydrogen bond N9-H···N14 2.07 Å | 0.0
- 2: H17-N1-C2-C3 59°; C4-C5-C6-F7 -57°; C5-C6-N9-O10 66°; C6-N9-O10-H25 -56°; N1 on C2 equatorial; C6 on C5 axial; C11 on C5 equatorial; N14 on C15 equatorial; C4 on C5 equatorial; C6 on C5 axial; C16 on C15 equatorial; hydrogen bond O10-H···N14 1.75 Å | 11.8
- 3: H17-N1-C2-C3 -179°; C4-C5-C6-F7 -50°; C5-C6-N9-O10 84°; C6-N9-O10-H25 -84°; hydrogen bond O10-H···N14 1.77 Å | 13.0
- 4: H17-N1-C2-C3 -54°; C4-C5-C6-F7 -61°; C5-C6-N9-O10 -174°; C6-N9-O10-H25 -111°; N1 on C2 equatorial; C6 on C5 axial; C11 on C5 equatorial; N14 on C15 equatorial; C4 on C5 equatorial; C6 on C5 axial; C16 on C15 equatorial | 16.2
- 5: H17-N1-C2-C3 -180°; C4-C5-C6-F7 60°; C5-C6-N9-O10 173°; C6-N9-O10-H25 109°; hydrogen bond N9-H···N14 2.06 Å | 18.5

## N[C@@H]1CC[C@@]2(C(F)(F)NO)CCCN[C@H]2C1

- 1: H17-N1-C2-C3 -50°; C4-C5-C6-F7 -55°; C5-C6-N9-O10 168°; C6-N9-O10-H25 -51°; hydrogen bond N9-H···N14 2.09 Å | 0.0
- 2: H17-N1-C2-C3 61°; C4-C5-C6-F7 57°; C5-C6-N9-O10 169°; C6-N9-O10-H25 -51°; hydrogen bond N9-H···N14 2.09 Å | 5.0
- 3: H17-N1-C2-C3 -171°; C4-C5-C6-F7 -164°; C5-C6-N9-O10 -169°; C6-N9-O10-H25 -112° | 13.7
- 4: H17-N1-C2-C3 -178°; C4-C5-C6-F7 -75°; C5-C6-N9-O10 -178°; C6-N9-O10-H25 -110° | 13.8
- 5: H17-N1-C2-C3 61°; C4-C5-C6-F7 58°; C5-C6-N9-O10 -86°; C6-N9-O10-H25 -106°; hydrogen bond N9-H···N14 2.12 Å | 16.9